Calculated electron affinities of radicals (gas phase, 298.15 K, from a machine-learned potential, ±0.02 eV)

radical: anion, electron affinity (eV)
- [S]c1cnc(C2CC2)cn1: [S-]c1cnc(C2CC2)cn1, 2.751
- [S]c1cnccn1: [S-]c1cnccn1, 2.898
- [O]c1cnccn1: [O-]c1cnccn1, 3.025
- [S]c1cnc(Br)cn1: [S-]c1cnc(Br)cn1, 3.138
- [O]c1cnc(Cl)cn1: [O-]c1cnc(Cl)cn1, 3.233